A relaxed molecule: calculated positions (Å); atoms in no particular order

atom x y z
C1 -3.195 0.481 -1.316
C2 -1.173 1.794 -1.536
C3 -2.456 1.481 -1.954
C4 4.460 0.696 3.054
C5 1.339 -3.456 -0.349
C6 0.778 1.501 -0.042
C7 -4.600 0.174 -1.748
H8 0.296 -3.765 -0.294
H9 4.499 1.762 3.231
O10 1.165 2.641 -0.218
C11 -1.310 0.088 0.156
C12 1.677 0.502 0.634
H13 -4.707 0.264 -2.827
H14 -0.608 2.581 -2.015
H15 -2.898 2.020 -2.783
H16 2.631 2.055 1.644
C17 -2.606 -0.203 -0.254
H18 3.532 -0.899 2.038
C19 2.607 0.983 1.493
H20 1.920 -4.090 0.319
H21 -4.890 -0.833 -1.456
H22 -3.166 -0.975 0.257
C23 1.566 -0.884 0.321
C24 1.476 -2.051 0.018
C25 -0.583 1.091 -0.484
H26 -0.873 -0.458 0.979
H27 5.171 0.076 3.578
H28 -5.302 0.871 -1.287
H29 1.689 -3.622 -1.367
C30 3.561 0.170 2.209

Bonds of each atom but hydrogen, with their lengths:
C1: C3 1.398, C7 1.502, C17 1.394
C2: C3 1.385, H14 1.081, C25 1.396
C3: C1 1.398, C2 1.385, H15 1.083
C4: H9 1.081, H27 1.079, C30 1.341
C5: H8 1.089, H20 1.089, C24 1.459, H29 1.089
C6: O10 1.217, C12 1.504, C25 1.489
C7: C1 1.502, H13 1.088, H21 1.088, H28 1.091
O10: C6 1.217
C11: C17 1.390, C25 1.394, H26 1.080
C12: C6 1.504, C19 1.354, C23 1.425
C17: C1 1.394, C11 1.390, H22 1.082
C19: C12 1.354, H16 1.083, C30 1.444
C23: C12 1.425, C24 1.209
C24: C5 1.459, C23 1.209
C25: C2 1.396, C6 1.489, C11 1.394
C30: C4 1.341, H18 1.083, C19 1.444

Double bonds: C4=C30, C6=O10, C12=C19
Triple bond: C23#C24
Aromatic bonds: C1:C3, C1:C17, C2:C3, C2:C25, C11:C17, C11:C25

C19=C12 E: C30 and C6 on opposite sides

SMILES: C=C/C=C(\C#CC)C(=O)c1ccc(C)cc1

Atoms in the order of the SMILES: C4, C30, C19, C12, C23, C24, C5, C6, O10, C25, C2, C3, C1, C7, C17, C11